# Enthalpies of isomers, computed (isolated molecules, 298.15 K, from a machine-learned potential, ±0.2 kcal/mol)

## C8H12O3

{"isomer": "O=C(/C=C/[C@@H](O)CO)C1CC1", "enthalpy_above_the_lowest_of_these_kcal_per_mol": 0.9}
{"isomer": "O=C(/C=C\\[C@@H](O)CO)C1CC1", "enthalpy_above_the_lowest_of_these_kcal_per_mol": 0.0}

## C12H11NO2

{"isomer": "C#CCC/C=C\\c1ccc([N+](=O)[O-])cc1", "enthalpy_above_the_lowest_of_these_kcal_per_mol": 2.2}
{"isomer": "C#CCC/C=C/c1ccc([N+](=O)[O-])cc1", "enthalpy_above_the_lowest_of_these_kcal_per_mol": 0.0}

## C16H29FN4O

{"isomer": "C=C[C@@]12CCC[C@H]1NCC[C@@]2(CCN1CCCO[C@@H]1F)NN", "enthalpy_above_the_lowest_of_these_kcal_per_mol": 4.9}
{"isomer": "C=C[C@@]12CCC[C@@H]1NCC[C@@]2(CCN1CCCO[C@@H]1F)NN", "enthalpy_above_the_lowest_of_these_kcal_per_mol": 3.2}
{"isomer": "C=C[C@@]12CCC[C@@H]1NCC[C@]2(CCN1CCCO[C@@H]1F)NN", "enthalpy_above_the_lowest_of_these_kcal_per_mol": 2.0}
{"isomer": "C=C[C@@]12CCC[C@@H]1NCC[C@]2(CCN1CCCO[C@H]1F)NN", "enthalpy_above_the_lowest_of_these_kcal_per_mol": 0.0}